Calculated positions (Å) and forces (eV/Å, ±0.009), one bond to hydrogen stretched or pressed. Atoms in the order of the SMILES, hydrogens last

| molecule | bond | relaxed length (Å) | length (Å) | force on H, away from its neighbour (eV/Å) | energy above the relaxed shape (eV) |
| --- | --- | --- | --- | --- | --- |
| O=C[C@H]1CCC[C@@H](N[N+](=O)[O-])C1 | C6–H19 | 1.094 | 1.006 | 3.653 | 0.148 |
| C=CC[C@H](Br)CCCC(C)=O | C6–H19 | 1.093 | 1.422 | -4.321 | 0.965 |
| CO/C(C[Si](C)(C)C)=N/CCO | C8–H26 | 1.090 | 1.199 | -2.628 | 0.158 |

O=C[C@H]1CCC[C@@H](N[N+](=O)[O-])C1

atom x y z Fx Fy Fz
O1 1.909 2.534 1.784 -0.013 0.008 -0.022
C2 1.228 2.677 0.798 0.009 -0.031 0.007
C3 0.322 1.619 0.226 0.013 0.000 0.016
C4 0.733 1.321 -1.221 0.031 -0.017 0.026
C5 -0.168 0.254 -1.829 -0.116 0.029 -0.025
C6 -0.172 -1.011 -0.978 -3.134 1.316 -0.077
C7 -0.597 -0.692 0.452 -0.120 0.029 0.011
N8 -0.575 -1.860 1.329 -0.007 0.005 -0.030
N9 -1.440 -2.893 1.024 0.016 -0.032 0.012
O10 -1.108 -4.002 1.411 -0.009 0.027 -0.012
O11 -2.474 -2.607 0.446 0.000 0.006 0.003
C12 0.311 0.357 1.076 0.010 0.008 -0.018
H13 1.255 3.624 0.229 -0.001 0.014 0.004
H14 -0.686 2.054 0.201 0.001 0.001 -0.005
H15 1.770 0.969 -1.227 -0.013 0.009 0.003
H16 0.702 2.235 -1.816 0.000 0.008 -0.008
H17 0.157 0.021 -2.843 0.000 -0.002 0.008
H18 -1.189 0.641 -1.904 0.018 0.011 -0.010
H19 0.754 -1.404 -0.957 3.366 -1.417 0.076
H20 -0.840 -1.758 -1.406 -0.076 0.031 -0.001
H21 -1.625 -0.329 0.451 0.007 0.001 0.018
H22 0.330 -2.271 1.513 0.013 -0.010 0.019
H23 -0.012 0.581 2.092 0.002 0.000 -0.002
H24 1.332 -0.029 1.145 0.001 0.009 0.007

C=CC[C@H](Br)CCCC(C)=O

atom x y z Fx Fy Fz
C1 -3.044 -1.812 3.051 -0.006 -0.013 0.013
C2 -1.764 -1.449 3.114 0.021 -0.011 0.003
C3 -1.153 -0.404 2.234 -0.008 -0.020 0.008
C4 -0.098 -0.934 1.274 0.206 0.312 0.263
Br5 1.411 -1.666 2.307 -0.027 -0.021 -0.018
C6 0.405 0.128 0.319 1.526 2.354 1.750
C7 1.351 -0.392 -0.754 0.196 0.321 0.197
C8 1.754 0.693 -1.740 0.014 -0.023 -0.017
C9 0.642 1.124 -2.673 -0.007 0.018 -0.012
C10 0.957 2.271 -3.599 0.002 0.004 0.000
O11 -0.436 0.572 -2.688 -0.013 -0.014 0.013
H12 -3.726 -1.350 2.347 -0.002 -0.001 0.001
H13 -3.444 -2.576 3.702 0.000 0.013 -0.013
H14 -1.106 -1.930 3.828 -0.009 0.005 -0.012
H15 -0.703 0.387 2.838 0.013 -0.007 -0.015
H16 -1.937 0.053 1.625 -0.010 0.013 -0.009
H17 -0.478 -1.796 0.730 0.007 0.018 -0.078
H18 -0.477 0.557 -0.164 0.130 0.228 0.148
H19 1.031 1.164 1.066 -1.936 -3.130 -2.265
H20 2.245 -0.801 -0.284 -0.010 -0.010 -0.007
H21 0.866 -1.203 -1.298 -0.086 -0.005 0.033
H22 2.127 1.579 -1.219 -0.006 -0.012 0.021
H23 2.582 0.357 -2.371 -0.003 -0.012 -0.009
H24 0.099 2.488 -4.228 0.003 -0.008 0.003
H25 1.818 2.022 -4.220 0.006 0.001 0.000
H26 1.224 3.154 -3.019 -0.001 0.002 0.004

CO/C(C[Si](C)(C)C)=N/CCO

atom x y z Fx Fy Fz
C1 2.627 1.868 0.205 -0.012 0.022 0.041
O2 1.220 1.815 0.426 0.025 -0.001 -0.011
C3 0.726 0.609 0.782 -0.001 0.009 0.002
C4 -0.755 0.672 0.940 -0.012 0.019 -0.034
Si5 -1.685 0.552 -0.708 -0.035 0.085 0.096
C6 -3.510 0.590 -0.315 0.001 0.008 -0.024
C7 -1.245 -1.044 -1.571 0.039 0.000 -0.029
C8 -1.221 2.001 -1.784 -0.478 2.021 1.090
N9 1.500 -0.389 0.904 0.008 -0.027 0.000
C10 0.948 -1.678 1.290 -0.021 -0.001 -0.007
C11 1.990 -2.735 0.980 0.013 -0.025 0.018
O12 3.215 -2.431 1.613 -0.009 -0.020 0.008
H13 2.834 2.889 -0.097 -0.006 -0.007 0.000
H14 2.921 1.167 -0.573 -0.001 -0.009 -0.017
H15 3.166 1.623 1.119 -0.002 0.000 -0.015
H16 -1.017 1.632 1.388 0.000 -0.003 -0.006
H17 -1.101 -0.118 1.605 -0.004 -0.020 0.019
H18 -3.790 1.525 0.172 0.009 0.001 0.000
H19 -4.104 0.499 -1.225 0.000 0.001 0.006
H20 -3.789 -0.230 0.348 -0.005 -0.018 0.007
H21 -0.164 -1.145 -1.689 -0.026 0.000 0.003
H22 -1.609 -1.915 -1.023 0.001 0.011 -0.001
H23 -1.691 -1.069 -2.567 0.001 -0.006 0.004
H24 -1.776 1.974 -2.723 -0.025 0.090 0.028
H25 -0.156 1.991 -2.017 -0.011 0.094 0.039
H26 -1.462 3.041 -1.239 0.533 -2.276 -1.202
H27 0.020 -1.917 0.762 0.010 0.008 0.007
H28 0.743 -1.683 2.365 0.006 0.001 -0.006
H29 1.668 -3.708 1.348 0.003 0.018 -0.007
H30 2.122 -2.802 -0.105 -0.007 0.002 -0.006
H31 3.355 -1.493 1.444 0.007 0.023 -0.006